Calculated proton affinities (isolated molecules, 298.15 K, from a machine-learned potential, ±0.6 kcal/mol)

**COC(=O)C1C=CC(Cl)C=C1**

ion formed: atom, proton affinity (kcal/mol)
COC(=[OH+])C1C=CC(Cl)C=C1: O, 205.5
C[OH+]C(=O)C1C=CC(Cl)C=C1: O, 188.5

**C#CCOc1cccc(C=O)c1**

C#CCOc1cccc(C=[OH+])c1: O, 202.5
C#CC[OH+]c1cccc(C=O)c1: O, 183.7

**CC(NC(=O)Nc1conn1)C(c1ccn[nH]1)c1ncc[nH]1**

CC(NC(=O)Nc1conn1)C(c1ccn[nH]1)c1[nH]cc[nH+]1: N, 235.6
CC(NC(=O)Nc1conn1)C(c1cc[nH+][nH]1)c1ncc[nH]1: N, 229.2
CC(NC(=[OH+])Nc1conn1)C(c1ccn[nH]1)c1ncc[nH]1: O, 211.9
CC(NC(=O)Nc1co[nH+]n1)C(c1ccn[nH]1)c1ncc[nH]1: N, 202.3

**CC(C)c1nc2ccc(C(F)(F)F)cc2[nH]1**

CC(C)c1[nH]c2cc(C(F)(F)F)ccc2[nH+]1: N, 227.4

**CCC(=O)F**

CCC(=[OH+])F: O, 175.1

**NC(=O)C=CC(=O)OCc1ccc(Cl)cc1**

NC(=[OH+])C=CC(=O)OCc1ccc(Cl)cc1: O, 212.8
NC(=O)C=CC(=O)[OH+]Cc1ccc(Cl)cc1: O, 182.6